# Bond strengths of O=Cc1cc(CO)ccc1CCO, computed (isolated molecules, 298.15 K, ±0.6 kcal/mol)

bond: radicals formed; bond dissociation enthalpy (kcal/mol)
C-H: O=Cc1[c]c(CO)ccc1CCO + [H] (hydrogen atom); 113.9
C-H: O=Cc1cc(CO)c[c]c1CCO + [H] (hydrogen atom); 112.7
C-H: O=Cc1cc(CO)[c]cc1CCO + [H] (hydrogen atom); 112.6
O-H: [O]CCc1ccc(CO)cc1C=O + [H] (hydrogen atom); 105.6
O-H: [O]Cc1ccc(CCO)c(C=O)c1 + [H] (hydrogen atom); 105.1
C-C: O=Cc1[c]ccc(CO)c1 + [CH2]CO; 104.4
C-C: O=Cc1c[c]ccc1CCO + [CH2]O; 99.9
C-C: [CH]=O (formyl radical) + OCCc1[c]cc(CO)cc1; 98.3
C-O: [CH2]Cc1ccc(CO)cc1C=O + [OH] (hydroxyl radical); 96.2
C-H: O=Cc1cc(CO)ccc1C[CH]O + [H] (hydrogen atom); 93.5
C-H: O=[C]c1cc(CO)ccc1CCO + [H] (hydrogen atom); 90.8
C-H: O=Cc1cc(CO)ccc1[CH]CO + [H] (hydrogen atom); 90.0
C-O: [CH2]c1ccc(CCO)c(C=O)c1 + [OH] (hydroxyl radical); 83.1
C-H: O=Cc1cc([CH]O)ccc1CCO + [H] (hydrogen atom); 83.0
C-C: [CH2]c1ccc(CO)cc1C=O + [CH2]O; 75.4